Conformers, computed (gas phase, atoms numbered as in the SMILES, hydrogens last, machine-learned potential, ±0.4 kJ/mol)

CC(=O)NC(=O)C(=O)C(=O)O:

conformer,shape,relative energy (kJ/mol)
1,C1-C2-N4-C5 -176°; C2-N4-C5-O6 -179°; N4-C5-C7-O8 -111°; C5-C7-C9-O10 0°; C7-C9-O11-H16 0°; hydrogen bond O11-H···O8 2.11 Å,0.00
2,C1-C2-N4-C5 -1°; C2-N4-C5-O6 0°; N4-C5-C7-O8 1°; C5-C7-C9-O10 179°; C7-C9-O11-H16 0°; hydrogen bond O11-H···O6 1.73 Å,3.12
3,C1-C2-N4-C5 0°; C2-N4-C5-O6 0°; N4-C5-C7-O8 -4°; C5-C7-C9-O10 -85°; C7-C9-O11-H16 179°,4.83
4,C1-C2-N4-C5 0°; C2-N4-C5-O6 0°; N4-C5-C7-O8 180°; C5-C7-C9-O10 1°; C7-C9-O11-H16 0°; hydrogen bond N4-H···O10 1.92 Å; hydrogen bond O11-H···O8 2.00 Å,8.38
5,C1-C2-N4-C5 180°; C2-N4-C5-O6 0°; N4-C5-C7-O8 0°; C5-C7-C9-O10 -180°; C7-C9-O11-H16 0°; hydrogen bond O11-H···O6 1.73 Å,17.22

16
CC(=O)NC(=O)C(=O)C(=O)O conformer 1, 0.00 kJ/mol
C -2.513 -0.706 0.464
C -1.037 -0.458 0.381
O -0.219 -1.299 0.076
N -0.644 0.838 0.674
C 0.658 1.285 0.574
O 0.983 2.413 0.843
C 1.704 0.279 0.095
O 2.569 -0.147 0.817
C 1.709 -0.006 -1.406
O 0.936 0.523 -2.152
O 2.657 -0.858 -1.771
H -3.016 -0.156 -0.330
H -2.909 -0.365 1.419
H -2.698 -1.767 0.343
H -1.324 1.532 0.942
H 3.143 -1.107 -0.969

16
CC(=O)NC(=O)C(=O)C(=O)O conformer 2, 3.12 kJ/mol
C 0.447 -2.367 1.038
C 0.445 -1.086 1.809
O 0.651 -0.995 2.990
N 0.178 0.113 1.102
C -0.065 0.305 -0.212
O -0.106 -0.556 -1.078
C -0.301 1.794 -0.546
O -0.244 2.614 0.329
C -0.611 2.224 -2.005
O -0.800 3.377 -2.246
O -0.647 1.255 -2.913
H 0.663 -3.171 1.733
H -0.517 -2.523 0.559
H 1.190 -2.333 0.245
H 0.183 0.950 1.673
H -0.463 0.399 -2.477

16
CC(=O)NC(=O)C(=O)C(=O)O conformer 3, 4.83 kJ/mol
C -0.573 2.603 0.595
C 0.812 2.093 0.348
O 1.805 2.776 0.365
N 0.963 0.718 0.077
C 0.013 -0.253 -0.003
O -1.184 -0.147 0.141
C 0.611 -1.622 -0.341
O 1.778 -1.790 -0.579
C -0.390 -2.771 -0.294
O -0.652 -3.338 0.727
O -0.873 -3.056 -1.503
H -1.203 2.419 -0.273
H -0.503 3.665 0.802
H -1.030 2.075 1.428
H 1.916 0.421 -0.090
H -1.491 -3.794 -1.401

16
CC(=O)NC(=O)C(=O)C(=O)O conformer 4, 8.38 kJ/mol
C -0.742 -2.681 -0.434
C -1.436 -1.393 -0.125
O -2.629 -1.280 0.011
N -0.652 -0.226 0.019
C 0.702 -0.100 -0.088
O 1.499 -0.971 -0.335
C 1.243 1.334 0.134
O 2.428 1.535 0.060
C 0.337 2.544 0.451
O -0.858 2.481 0.566
O 1.025 3.665 0.584
H -0.017 -2.917 0.341
H -0.184 -2.599 -1.364
H -1.499 -3.455 -0.504
H -1.179 0.615 0.235
H 1.962 3.446 0.449

CC(=O)NC(=O)C(=O)C(C)C:

conformer,shape,relative energy (kJ/mol)
1,C1-C2-N4-C5 0°; C2-N4-C5-O6 0°; N4-C5-C7-O8 -4°; C5-C7-C9-C10 -75°,0.00
2,C1-C2-N4-C5 0°; C2-N4-C5-O6 0°; N4-C5-C7-O8 -1°; C5-C7-C9-C10 -62°,7.00

CC(=O)NC(=O)C(=O)C=O:

conformer,shape,relative energy (kJ/mol)
1,C1-C2-N4-C5 -179°; C2-N4-C5-O6 180°; N4-C5-C7-O8 -111°; C5-C7-C9-O10 8°,0.00
2,C1-C2-N4-C5 3°; C2-N4-C5-O6 1°; N4-C5-C7-O8 -20°; C5-C7-C9-O10 -45°,4.10
3,C1-C2-N4-C5 0°; C2-N4-C5-O6 0°; N4-C5-C7-O8 180°; C5-C7-C9-O10 0°; hydrogen bond N4-H···O10 1.96 Å,9.19
4,C1-C2-N4-C5 -179°; C2-N4-C5-O6 0°; N4-C5-C7-O8 0°; C5-C7-C9-O10 -179°,20.56

15
CC(=O)NC(=O)C(=O)C=O conformer 1, 0.00 kJ/mol
C -1.279 -1.780 1.135
C -0.731 -0.617 0.362
O -1.250 0.478 0.324
N 0.438 -0.880 -0.329
C 1.122 0.050 -1.094
O 2.140 -0.225 -1.677
C 0.524 1.457 -1.183
O 0.055 1.878 -2.208
C 0.721 2.337 0.037
O 1.428 1.989 0.947
H -2.176 -1.465 1.654
H -0.542 -2.134 1.855
H -1.514 -2.600 0.458
H 0.863 -1.794 -0.278
H 0.201 3.305 -0.003

15
CC(=O)NC(=O)C(=O)C=O conformer 2, 4.10 kJ/mol
C -2.067 -1.330 0.518
C -1.980 0.060 -0.028
O -2.932 0.760 -0.269
N -0.697 0.591 -0.267
C 0.523 -0.006 -0.131
O 0.758 -1.142 0.209
C 1.670 0.924 -0.541
O 1.500 1.887 -1.249
C 3.059 0.617 0.002
O 3.220 0.329 1.157
H -3.115 -1.560 0.676
H -1.509 -1.409 1.449
H -1.617 -2.037 -0.175
H -0.698 1.527 -0.649
H 3.885 0.791 -0.704

15
CC(=O)NC(=O)C(=O)C=O conformer 3, 9.19 kJ/mol
C -1.294 -0.131 -2.191
C -1.275 0.702 -0.949
O -2.018 1.630 -0.744
N -0.333 0.390 0.054
C 0.610 -0.602 0.057
O 0.811 -1.408 -0.816
C 1.485 -0.656 1.336
O 2.340 -1.498 1.432
C 1.337 0.304 2.517
O 0.531 1.198 2.589
H -0.329 -0.091 -2.690
H -1.472 -1.175 -1.946
H -2.077 0.255 -2.834
H -0.377 0.994 0.867
H 2.061 0.086 3.316

15
CC(=O)NC(=O)C(=O)C=O conformer 4, 20.56 kJ/mol
C 0.740 -2.643 -0.825
C 0.642 -1.655 0.306
O 0.973 -1.877 1.438
N 0.113 -0.416 -0.100
C -0.089 0.692 0.682
O 0.140 0.822 1.860
C -0.680 1.854 -0.123
O -0.923 1.751 -1.299
C -0.948 3.156 0.649
O -1.428 4.098 0.077
H -0.245 -2.828 -1.254
H 1.383 -2.252 -1.613
H 1.152 -3.570 -0.443
H -0.149 -0.295 -1.068
H -0.681 3.164 1.711

CC(=O)NC(=O)C(=O)CC(=O)O:

conformer,shape,relative energy (kJ/mol)
1,C1-C2-N4-C5 2°; C2-N4-C5-O6 2°; N4-C5-C7-O8 -9°; C5-C7-C9-C10 -66°; C7-C9-C10-O11 -12°,0.00
2,C1-C2-N4-C5 1°; C2-N4-C5-O6 1°; N4-C5-C7-O8 -4°; C5-C7-C9-C10 -60°; C7-C9-C10-O11 155°,3.54

19
CC(=O)NC(=O)C(=O)CC(=O)O conformer 1, 0.00 kJ/mol
C -0.406 -2.058 -2.306
C 0.903 -2.056 -1.580
O 1.869 -2.696 -1.918
N 1.013 -1.253 -0.431
C 0.075 -0.468 0.168
O -1.082 -0.319 -0.157
C 0.630 0.252 1.408
O 1.715 -0.031 1.853
C -0.284 1.289 2.003
C -0.439 2.430 1.032
O 0.245 2.589 0.056
O -1.419 3.267 1.400
H -0.683 -1.047 -2.594
H -0.301 -2.695 -3.177
H -1.197 -2.423 -1.654
H 1.919 -1.274 0.019
H 0.151 1.659 2.928
H -1.265 0.864 2.209
H -1.444 3.972 0.740

19
CC(=O)NC(=O)C(=O)CC(=O)O conformer 2, 3.54 kJ/mol
C -0.944 1.789 2.284
C -1.819 0.661 1.836
O -2.950 0.484 2.218
N -1.289 -0.250 0.905
C -0.051 -0.285 0.338
O 0.875 0.471 0.535
C 0.105 -1.457 -0.645
O -0.780 -2.265 -0.784
C 1.427 -1.516 -1.364
C 1.705 -0.287 -2.196
O 2.793 0.106 -2.503
O 0.558 0.295 -2.603
H -0.618 2.378 1.430
H -0.044 1.406 2.758
H -1.515 2.397 2.977
H -1.919 -0.990 0.623
H 1.415 -2.384 -2.020
H 2.242 -1.614 -0.650
H 0.808 1.060 -3.138